## Computed reaction thermochemistry (isolated molecules, 298.15 K, machine-learned potential, ±0.9 kcal/mol)

{"reaction": "NC(=O)c1ccc2ccc(F)cc2n1 + chlorine (ClCl) ⇌ NC(=O)c1ccc2ccc(F)c(Cl)c2n1 + hydrogen chloride (Cl)", "type": "chlorination of the aromatic ring", "heat_of_reaction_kcal_per_mol": -25.3, "gibbs_energy_of_reaction_kcal_per_mol": -24.7, "log10_k": 18.1}
{"reaction": "NC(=O)c1ccc2ccc(F)cc2n1 + nitric acid (O[N+](=O)[O-]) ⇌ NC(=O)c1ccc2c([N+](=O)[O-])cc(F)cc2n1 + water (O)", "type": "nitration of the aromatic ring with nitric acid", "heat_of_reaction_kcal_per_mol": -24.2, "gibbs_energy_of_reaction_kcal_per_mol": -22.8, "log10_k": 16.7}
{"reaction": "NC(=O)c1ccc2ccc(F)cc2n1 + methane (C) ⇌ Cc1ccc2ccc(F)cc2n1 + formamide (NC=O)", "type": "exchange of groups with methane", "heat_of_reaction_kcal_per_mol": 10.3, "gibbs_energy_of_reaction_kcal_per_mol": 7.3, "log10_k": -5.3}
{"reaction": "NC(=O)c1ccc2ccc(F)cc2n1 + chlorine (ClCl) ⇌ NC(=O)c1ccc2c(Cl)cc(F)cc2n1 + hydrogen chloride (Cl)", "type": "chlorination of the aromatic ring", "heat_of_reaction_kcal_per_mol": -28.0, "gibbs_energy_of_reaction_kcal_per_mol": -27.4, "log10_k": 20.1}
{"reaction": "NC(=O)c1ccc2ccc(F)cc2n1 + water (O) ⇌ ammonia (N) + O=C(O)c1ccc2ccc(F)cc2n1", "type": "hydrolysis of the C(=O)-N bond", "heat_of_reaction_kcal_per_mol": 3.7, "gibbs_energy_of_reaction_kcal_per_mol": 4.1, "log10_k": -3.0}
{"reaction": "NC(=O)c1ccc2ccc(F)cc2n1 + nitric acid (O[N+](=O)[O-]) ⇌ NC(=O)c1cc([N+](=O)[O-])c2ccc(F)cc2n1 + water (O)", "type": "nitration of the aromatic ring with nitric acid", "heat_of_reaction_kcal_per_mol": -23.8, "gibbs_energy_of_reaction_kcal_per_mol": -22.5, "log10_k": 16.5}
{"reaction": "NC(=O)c1ccc2ccc(N)nc2c1 + water (O) ⇌ ammonia (N) + Nc1ccc2ccc(C(=O)O)cc2n1", "type": "hydrolysis of the C(=O)-N bond", "heat_of_reaction_kcal_per_mol": 0.3, "gibbs_energy_of_reaction_kcal_per_mol": 0.4, "log10_k": -0.3}
{"reaction": "NC(=O)c1ccc2ccc(N)nc2c1 + methane (C) ⇌ Cc1ccc2ccc(N)nc2c1 + formamide (NC=O)", "type": "exchange of groups with methane", "heat_of_reaction_kcal_per_mol": 8.2, "gibbs_energy_of_reaction_kcal_per_mol": 5.3, "log10_k": -3.9}
{"reaction": "NC(=O)c1ccc2ccc(N)nc2c1 + chlorine (ClCl) ⇌ NC(=O)c1ccc2c(Cl)cc(N)nc2c1 + hydrogen chloride (Cl)", "type": "chlorination of the aromatic ring", "heat_of_reaction_kcal_per_mol": -29.1, "gibbs_energy_of_reaction_kcal_per_mol": -28.6, "log10_k": 20.9}
{"reaction": "NC(=O)c1ccc2ccc(N)nc2c1 + nitric acid (O[N+](=O)[O-]) ⇌ NC(=O)c1cc([N+](=O)[O-])c2ccc(N)nc2c1 + water (O)", "type": "nitration of the aromatic ring with nitric acid", "heat_of_reaction_kcal_per_mol": -26.7, "gibbs_energy_of_reaction_kcal_per_mol": -25.4, "log10_k": 18.6}
{"reaction": "NC(=O)c1ccc2ccc(N)nc2c1 + nitric acid (O[N+](=O)[O-]) ⇌ NC(=O)c1ccc2ccc(N)nc2c1[N+](=O)[O-] + water (O)", "type": "nitration of the aromatic ring with nitric acid", "heat_of_reaction_kcal_per_mol": -24.1, "gibbs_energy_of_reaction_kcal_per_mol": -22.7, "log10_k": 16.6}
{"reaction": "NC(=O)c1ccc2ccc(N)nc2c1 + chlorine (ClCl) ⇌ NC(=O)c1ccc2ccc(N)nc2c1Cl + hydrogen chloride (Cl)", "type": "chlorination of the aromatic ring", "heat_of_reaction_kcal_per_mol": -25.3, "gibbs_energy_of_reaction_kcal_per_mol": -24.6, "log10_k": 18.0}
{"reaction": "NC(=O)c1ccc2ccc(O)cc2n1 + nitric acid (O[N+](=O)[O-]) ⇌ NC(=O)c1cc([N+](=O)[O-])c2ccc(O)cc2n1 + water (O)", "type": "nitration of the aromatic ring with nitric acid", "heat_of_reaction_kcal_per_mol": -24.4, "gibbs_energy_of_reaction_kcal_per_mol": -23.0, "log10_k": 16.9}
{"reaction": "NC(=O)c1ccc2ccc(O)cc2n1 + chlorine (ClCl) ⇌ NC(=O)c1ccc2ccc(O)c(Cl)c2n1 + hydrogen chloride (Cl)", "type": "chlorination of the aromatic ring", "heat_of_reaction_kcal_per_mol": -29.6, "gibbs_energy_of_reaction_kcal_per_mol": -28.8, "log10_k": 21.1}
{"reaction": "NC(=O)c1ccc2ccc(O)cc2n1 + water (O) ⇌ ammonia (N) + O=C(O)c1ccc2ccc(O)cc2n1", "type": "hydrolysis of the C(=O)-N bond", "heat_of_reaction_kcal_per_mol": 3.3, "gibbs_energy_of_reaction_kcal_per_mol": 3.8, "log10_k": -2.8}
{"reaction": "NC(=O)c1ccc2ccc(O)cc2n1 + chlorine (ClCl) ⇌ NC(=O)c1cc(Cl)c2ccc(O)cc2n1 + hydrogen chloride (Cl)", "type": "chlorination of the aromatic ring", "heat_of_reaction_kcal_per_mol": -29.1, "gibbs_energy_of_reaction_kcal_per_mol": -28.5, "log10_k": 20.9}
{"reaction": "NC(=O)c1ccc2ccc(O)cc2n1 + nitric acid (O[N+](=O)[O-]) ⇌ NC(=O)c1ccc2ccc(O)c([N+](=O)[O-])c2n1 + water (O)", "type": "nitration of the aromatic ring with nitric acid", "heat_of_reaction_kcal_per_mol": -27.3, "gibbs_energy_of_reaction_kcal_per_mol": -25.3, "log10_k": 18.6}
{"reaction": "NC(=O)c1ccc2ccc(O)cc2n1 + methane (C) ⇌ Cc1ccc2ccc(O)cc2n1 + formamide (NC=O)", "type": "exchange of groups with methane", "heat_of_reaction_kcal_per_mol": 10.6, "gibbs_energy_of_reaction_kcal_per_mol": 7.5, "log10_k": -5.5}
{"reaction": "NC(=O)c1ccc2ccc(O)nc2c1 + nitric acid (O[N+](=O)[O-]) ⇌ NC(=O)c1cc([N+](=O)[O-])c2ccc(O)nc2c1 + water (O)", "type": "nitration of the aromatic ring with nitric acid", "heat_of_reaction_kcal_per_mol": -25.9, "gibbs_energy_of_reaction_kcal_per_mol": -24.5, "log10_k": 17.9}
{"reaction": "NC(=O)c1ccc2ccc(O)nc2c1 + chlorine (ClCl) ⇌ NC(=O)c1ccc2cc(Cl)c(O)nc2c1 + hydrogen chloride (Cl)", "type": "chlorination of the aromatic ring", "heat_of_reaction_kcal_per_mol": -26.4, "gibbs_energy_of_reaction_kcal_per_mol": -25.8, "log10_k": 18.9}
{"reaction": "NC(=O)c1ccc2ccc(O)nc2c1 + methane (C) ⇌ Cc1ccc2ccc(O)nc2c1 + formamide (NC=O)", "type": "exchange of groups with methane", "heat_of_reaction_kcal_per_mol": 7.8, "gibbs_energy_of_reaction_kcal_per_mol": 4.9, "log10_k": -3.6}
{"reaction": "NC(=O)c1ccc2ccc(O)nc2c1 + water (O) ⇌ ammonia (N) + O=C(O)c1ccc2ccc(O)nc2c1", "type": "hydrolysis of the C(=O)-N bond", "heat_of_reaction_kcal_per_mol": 0.3, "gibbs_energy_of_reaction_kcal_per_mol": 0.5, "log10_k": -0.4}
{"reaction": "NC(=O)c1ccc2ccc(O)nc2c1 + chlorine (ClCl) ⇌ NC(=O)c1cc(Cl)c2ccc(O)nc2c1 + hydrogen chloride (Cl)", "type": "chlorination of the aromatic ring", "heat_of_reaction_kcal_per_mol": -28.8, "gibbs_energy_of_reaction_kcal_per_mol": -28.3, "log10_k": 20.7}
{"reaction": "NC(=O)c1ccc2ccc(O)nc2c1 + nitric acid (O[N+](=O)[O-]) ⇌ NC(=O)c1cc2nc(O)ccc2cc1[N+](=O)[O-] + water (O)", "type": "nitration of the aromatic ring with nitric acid", "heat_of_reaction_kcal_per_mol": -24.5, "gibbs_energy_of_reaction_kcal_per_mol": -23.0, "log10_k": 16.8}
{"reaction": "NC(=O)c1ccc2ccc(S)nc2c1 + water (O) ⇌ ammonia (N) + O=C(O)c1ccc2ccc(S)nc2c1", "type": "hydrolysis of the C(=O)-N bond", "heat_of_reaction_kcal_per_mol": 0.4, "gibbs_energy_of_reaction_kcal_per_mol": 0.5, "log10_k": -0.4}
{"reaction": "NC(=O)c1ccc2ccc(S)nc2c1 + nitric acid (O[N+](=O)[O-]) ⇌ NC(=O)c1ccc2cc([N+](=O)[O-])c(S)nc2c1 + water (O)", "type": "nitration of the aromatic ring with nitric acid", "heat_of_reaction_kcal_per_mol": -25.1, "gibbs_energy_of_reaction_kcal_per_mol": -23.2, "log10_k": 17.0}
{"reaction": "NC(=O)c1ccc2ccc(S)nc2c1 + chlorine (ClCl) ⇌ NC(=O)c1ccc2ccc(S)nc2c1Cl + hydrogen chloride (Cl)", "type": "chlorination of the aromatic ring", "heat_of_reaction_kcal_per_mol": -24.9, "gibbs_energy_of_reaction_kcal_per_mol": -24.1, "log10_k": 17.7}
{"reaction": "NC(=O)c1ccc2ccc(S)nc2c1 + nitric acid (O[N+](=O)[O-]) ⇌ NC(=O)c1ccc2c([N+](=O)[O-])cc(S)nc2c1 + water (O)", "type": "nitration of the aromatic ring with nitric acid", "heat_of_reaction_kcal_per_mol": -23.8, "gibbs_energy_of_reaction_kcal_per_mol": -22.4, "log10_k": 16.4}
{"reaction": "NC(=O)c1ccc2ccc(S)nc2c1 + methane (C) ⇌ Cc1ccc2ccc(S)nc2c1 + formamide (NC=O)", "type": "exchange of groups with methane", "heat_of_reaction_kcal_per_mol": 7.8, "gibbs_energy_of_reaction_kcal_per_mol": 4.8, "log10_k": -3.5}
{"reaction": "NC(=O)c1ccc2ccc(S)nc2c1 + chlorine (ClCl) ⇌ NC(=O)c1ccc2c(Cl)cc(S)nc2c1 + hydrogen chloride (Cl)", "type": "chlorination of the aromatic ring", "heat_of_reaction_kcal_per_mol": -28.7, "gibbs_energy_of_reaction_kcal_per_mol": -28.2, "log10_k": 20.7}
{"reaction": "NCc1ccc2ccc(-c3ccccc3)cc2n1 + chlorine (ClCl) ⇌ NC(Cl)c1ccc2ccc(-c3ccccc3)cc2n1 + hydrogen chloride (Cl)", "type": "chlorination of a saturated carbon", "heat_of_reaction_kcal_per_mol": -34.7, "gibbs_energy_of_reaction_kcal_per_mol": -33.4, "log10_k": 24.5}
{"reaction": "NCc1ccc2ccc(-c3ccccc3)cc2n1 + nitric acid (O[N+](=O)[O-]) ⇌ NCc1ccc2cc([N+](=O)[O-])c(-c3ccccc3)cc2n1 + water (O)", "type": "nitration of the aromatic ring with nitric acid", "heat_of_reaction_kcal_per_mol": -25.5, "gibbs_energy_of_reaction_kcal_per_mol": -24.2, "log10_k": 17.7}
{"reaction": "NCc1ccc2ccc(-c3ccccc3)cc2n1 + chlorine (ClCl) ⇌ NCc1ccc2c(Cl)cc(-c3ccccc3)cc2n1 + hydrogen chloride (Cl)", "type": "chlorination of the aromatic ring", "heat_of_reaction_kcal_per_mol": -29.3, "gibbs_energy_of_reaction_kcal_per_mol": -28.8, "log10_k": 21.1}
{"reaction": "NCc1ccc2ccc(-c3ccccc3)cc2n1 + nitric acid (O[N+](=O)[O-]) ⇌ NCc1ccc2c([N+](=O)[O-])cc(-c3ccccc3)cc2n1 + water (O)", "type": "nitration of the aromatic ring with nitric acid", "heat_of_reaction_kcal_per_mol": -27.0, "gibbs_energy_of_reaction_kcal_per_mol": -25.6, "log10_k": 18.8}
{"reaction": "NCc1ccc2ccc(-c3ccccc3)cc2n1 + methane (C) ⇌ methylamine (CN) + Cc1ccc2ccc(-c3ccccc3)cc2n1", "type": "exchange of groups with methane", "heat_of_reaction_kcal_per_mol": 4.5, "gibbs_energy_of_reaction_kcal_per_mol": 2.3, "log10_k": -1.7}
{"reaction": "NCc1ccc2ccc(-c3ccccc3)cc2n1 + chlorine (ClCl) ⇌ NCc1nc2cc(-c3ccccc3)ccc2cc1Cl + hydrogen chloride (Cl)", "type": "chlorination of the aromatic ring", "heat_of_reaction_kcal_per_mol": -28.9, "gibbs_energy_of_reaction_kcal_per_mol": -28.1, "log10_k": 20.6}
{"reaction": "NCc1ccc2ccc(-c3ccccc3)nc2c1 + chlorine (ClCl) ⇌ NCc1cc2nc(-c3ccccc3)ccc2cc1Cl + hydrogen chloride (Cl)", "type": "chlorination of the aromatic ring", "heat_of_reaction_kcal_per_mol": -29.7, "gibbs_energy_of_reaction_kcal_per_mol": -28.7, "log10_k": 21.0}
{"reaction": "NCc1ccc2ccc(-c3ccccc3)nc2c1 + nitric acid (O[N+](=O)[O-]) ⇌ NCc1ccc2ccc(-c3ccccc3[N+](=O)[O-])nc2c1 + water (O)", "type": "nitration of the aromatic ring with nitric acid", "heat_of_reaction_kcal_per_mol": -26.0, "gibbs_energy_of_reaction_kcal_per_mol": -24.3, "log10_k": 17.8}
{"reaction": "NCc1ccc2ccc(-c3ccccc3)nc2c1 + methane (C) ⇌ methylamine (CN) + Cc1ccc2ccc(-c3ccccc3)nc2c1", "type": "exchange of groups with methane", "heat_of_reaction_kcal_per_mol": 4.1, "gibbs_energy_of_reaction_kcal_per_mol": 1.7, "log10_k": -1.3}
{"reaction": "NCc1ccc2ccc(-c3ccccc3)nc2c1 + chlorine (ClCl) ⇌ NC(Cl)c1ccc2ccc(-c3ccccc3)nc2c1 + hydrogen chloride (Cl)", "type": "chlorination of a saturated carbon", "heat_of_reaction_kcal_per_mol": -34.0, "gibbs_energy_of_reaction_kcal_per_mol": -32.9, "log10_k": 24.1}
{"reaction": "NCc1ccc2ccc(-c3ccccc3)nc2c1 + nitric acid (O[N+](=O)[O-]) ⇌ NCc1ccc2cc([N+](=O)[O-])c(-c3ccccc3)nc2c1 + water (O)", "type": "nitration of the aromatic ring with nitric acid", "heat_of_reaction_kcal_per_mol": -24.0, "gibbs_energy_of_reaction_kcal_per_mol": -22.6, "log10_k": 16.6}
{"reaction": "NCc1ccc2ccc(-c3ccccc3)nc2c1 + chlorine (ClCl) ⇌ NCc1ccc2ccc(-c3ccccc3)nc2c1Cl + hydrogen chloride (Cl)", "type": "chlorination of the aromatic ring", "heat_of_reaction_kcal_per_mol": -28.1, "gibbs_energy_of_reaction_kcal_per_mol": -27.1, "log10_k": 19.9}
{"reaction": "NCc1ccc2ccc(C(=O)O)cc2n1 + nitric acid (O[N+](=O)[O-]) ⇌ NCc1ccc2c([N+](=O)[O-])cc(C(=O)O)cc2n1 + water (O)", "type": "nitration of the aromatic ring with nitric acid", "heat_of_reaction_kcal_per_mol": -25.6, "gibbs_energy_of_reaction_kcal_per_mol": -24.2, "log10_k": 17.7}
{"reaction": "NCc1ccc2ccc(C(=O)O)cc2n1 ⇌ NCc1ccc2ccccc2n1 + carbon dioxide (O=C=O)", "type": "loss of carbon dioxide", "heat_of_reaction_kcal_per_mol": -4.2, "gibbs_energy_of_reaction_kcal_per_mol": -14.9, "log10_k": 10.9}
{"reaction": "NCc1ccc2ccc(C(=O)O)cc2n1 + chlorine (ClCl) ⇌ NCc1cc(Cl)c2ccc(C(=O)O)cc2n1 + hydrogen chloride (Cl)", "type": "chlorination of the aromatic ring", "heat_of_reaction_kcal_per_mol": -29.1, "gibbs_energy_of_reaction_kcal_per_mol": -28.5, "log10_k": 20.9}
{"reaction": "NCc1ccc2ccc(C(=O)O)cc2n1 + chlorine (ClCl) ⇌ NCc1ccc2cc(Cl)c(C(=O)O)cc2n1 + hydrogen chloride (Cl)", "type": "chlorination of the aromatic ring", "heat_of_reaction_kcal_per_mol": -23.3, "gibbs_energy_of_reaction_kcal_per_mol": -22.7, "log10_k": 16.7}
{"reaction": "NCc1ccc2ccc(C(=O)O)cc2n1 + nitric acid (O[N+](=O)[O-]) ⇌ NCc1ccc2ccc(C(=O)O)c([N+](=O)[O-])c2n1 + water (O)", "type": "nitration of the aromatic ring with nitric acid", "heat_of_reaction_kcal_per_mol": -21.0, "gibbs_energy_of_reaction_kcal_per_mol": -19.3, "log10_k": 14.2}
{"reaction": "NCc1ccc2ccc(C(=O)O)cc2n1 + methanol (CO) ⇌ COC(=O)c1ccc2ccc(CN)nc2c1 + water (O)", "type": "esterification with methanol", "heat_of_reaction_kcal_per_mol": -5.0, "gibbs_energy_of_reaction_kcal_per_mol": -3.8, "log10_k": 2.8}
{"reaction": "NCc1ccc2ccc(C(=O)O)cc2n1 + methane (C) ⇌ methylamine (CN) + Cc1ccc2ccc(C(=O)O)cc2n1", "type": "exchange of groups with methane", "heat_of_reaction_kcal_per_mol": 4.4, "gibbs_energy_of_reaction_kcal_per_mol": 2.2, "log10_k": -1.6}
{"reaction": "NCc1ccc2ccc(C(=O)O)cc2n1 + methylamine (CN) ⇌ CNC(=O)c1ccc2ccc(CN)nc2c1 + water (O)", "type": "condensation of the acid with methylamine", "heat_of_reaction_kcal_per_mol": -6.1, "gibbs_energy_of_reaction_kcal_per_mol": -5.6, "log10_k": 4.1}